**Calculated bond lengths and angles (gas phase, atoms numbered as in the SMILES, hydrogens last)**

**CC(=O)N[C@@H]1C[C@@H](Cc2ccccc2)CCC1=O**

| bond | length (Å) |
| --- | --- |
| C1-C2 | 1.507 |
| C2=O3 | 1.222 |
| C2-N4 | 1.356 |
| N4-C5 | 1.436 |
| C5-C6 | 1.531 |
| C6-C7 | 1.537 |
| C7-C8 | 1.536 |
| C8-C9 | 1.504 |
| C9:C10 | 1.395 |
| C10:C11 | 1.392 |
| C11:C12 | 1.390 |
| C12:C13 | 1.392 |
| C13:C14 | 1.390 |
| C7-C15 | 1.541 |
| C15-C16 | 1.524 |
| C16-C17 | 1.513 |
| C17=O18 | 1.212 |
| C17-C5 | 1.513 |
| C14:C9 | 1.396 |

| angle | value (degrees) |
| --- | --- |
| C1-C2-O3 | 122.3 |
| C1-C2-N4 | 115.9 |
| O3-C2-N4 | 121.8 |
| C2-N4-C5 | 120.3 |
| N4-C5-C6 | 114.3 |
| N4-C5-C17 | 109.8 |
| C6-C5-C17 | 106.9 |
| C5-C6-C7 | 110.2 |
| C6-C7-C8 | 111.3 |
| C6-C7-C15 | 111.1 |
| C8-C7-C15 | 109.4 |
| C7-C8-C9 | 113.5 |
| C8-C9-C10 | 120.9 |
| C8-C9-C14 | 120.3 |

**COC(=O)c1ccc(NS(=O)(=O)c2ncc[nH]2)cn1**

| bond | length (Å) |
| --- | --- |
| C1-O2 | 1.432 |
| O2-C3 | 1.329 |
| C3=O4 | 1.208 |
| C3-C5 | 1.498 |
| C5:C6 | 1.391 |
| C6:C7 | 1.386 |
| C7:C8 | 1.389 |
| C8-N9 | 1.421 |
| N9-S10 | 1.644 |
| S10=O11 | 1.418 |
| S10=O12 | 1.426 |
| S10-C13 | 1.752 |
| C13:N14 | 1.312 |
| N14:C15 | 1.372 |
| C15:C16 | 1.372 |
| C16:N17 | 1.367 |
| C8:C18 | 1.396 |
| C18:N19 | 1.329 |
| N19:C5 | 1.335 |
| N17:C13 | 1.354 |

| angle | value (degrees) |
| --- | --- |
| C1-O2-C3 | 114.1 |
| O2-C3-O4 | 124.3 |
| O2-C3-C5 | 113.1 |
| O4-C3-C5 | 122.6 |
| C3-C5-C6 | 117.7 |
| C3-C5-N19 | 118.6 |
| C6-C5-N19 | 123.7 |
| C5-C6-C7 | 118.4 |
| C6-C7-C8 | 118.3 |
| C7-C8-N9 | 121.0 |
| C7-C8-C18 | 119.1 |
| N9-C8-C18 | 119.9 |
| C8-N9-S10 | 118.6 |
| N9-S10-O11 | 105.7 |